# Computed conformers (gas phase, atoms numbered as in the SMILES, hydrogens last, from a machine-learned potential, ±0.4 kJ/mol)

## CC(=O)N[C@H]1CCC[C@@H]2CCCC[C@@H]21

{"conformer": "1", "shape": "C1-C2-N4-C5 -175°; C2-N4-C5-C6 89°; N4 on C5 equatorial; C10 on C9 axial; C13 on C14 equatorial; C8 on C9 equatorial; C5 on C14 axial", "delta_e_kj_per_mol": 0.00}
{"conformer": "2", "shape": "C1-C2-N4-C5 179°; C2-N4-C5-C6 157°; N4 on C5 axial; C10 on C9 equatorial; C13 on C14 axial; C8 on C9 axial; C5 on C14 equatorial", "delta_e_kj_per_mol": 2.31}
{"conformer": "3", "shape": "C1-C2-N4-C5 180°; C2-N4-C5-C6 80°; N4 on C5 axial; C10 on C9 equatorial; C13 on C14 axial; C8 on C9 axial; C5 on C14 equatorial", "delta_e_kj_per_mol": 3.54}
{"conformer": "4", "shape": "C1-C2-N4-C5 179°; C2-N4-C5-C6 -65°; N4 on C5 equatorial; C10 on C9 axial; C13 on C14 equatorial; C8 on C9 equatorial; C5 on C14 axial", "delta_e_kj_per_mol": 7.64}
{"conformer": "5", "shape": "C1-C2-N4-C5 11°; C2-N4-C5-C6 90°; N4 on C5 equatorial; C10 on C9 axial; C13 on C14 equatorial; C8 on C9 equatorial; C5 on C14 axial", "delta_e_kj_per_mol": 9.62}

## CC(C)[C@]1(Br)OC[C@H](C(C)(C)F)[C@H]1N(C)CCc1ccsc1

{"conformer": "1", "shape": "C1-C2-C4-Br5 174°; C7-C8-C9-C10 -63°; C8-C13-N14-C15 -104°; C13-N14-C16-C17 147°; N14-C16-C17-C18 -179°", "delta_e_kj_per_mol": 0.00}
{"conformer": "2", "shape": "C1-C2-C4-Br5 64°; C7-C8-C9-C10 164°; C8-C13-N14-C15 56°; C13-N14-C16-C17 76°; N14-C16-C17-C18 58°", "delta_e_kj_per_mol": 0.43}
{"conformer": "3", "shape": "C1-C2-C4-Br5 51°; C7-C8-C9-C10 -64°; C8-C13-N14-C15 25°; C13-N14-C16-C17 -65°; N14-C16-C17-C18 -55°", "delta_e_kj_per_mol": 1.03}
{"conformer": "4", "shape": "C1-C2-C4-Br5 66°; C7-C8-C9-C10 170°; C8-C13-N14-C15 25°; C13-N14-C16-C17 -127°; N14-C16-C17-C18 -179°", "delta_e_kj_per_mol": 2.40}
{"conformer": "5", "shape": "C1-C2-C4-Br5 65°; C7-C8-C9-C10 63°; C8-C13-N14-C15 -170°; C13-N14-C16-C17 -138°; N14-C16-C17-C18 177°", "delta_e_kj_per_mol": 2.93}

## CC(C)[C@]1(Br)OC[C@@H](C(C)(C)F)[C@H]1N(C)CCc1ccsc1

{"conformer": "1", "shape": "C1-C2-C4-Br5 -60°; C7-C8-C9-C10 -63°; C8-C13-N14-C15 -158°; C13-N14-C16-C17 -141°; N14-C16-C17-C18 172°", "delta_e_kj_per_mol": 0.00}
{"conformer": "2", "shape": "C1-C2-C4-Br5 -180°; C7-C8-C9-C10 -60°; C8-C13-N14-C15 57°; C13-N14-C16-C17 151°; N14-C16-C17-C18 -61°", "delta_e_kj_per_mol": 0.01}
{"conformer": "3", "shape": "C1-C2-C4-Br5 -58°; C7-C8-C9-C10 -63°; C8-C13-N14-C15 61°; C13-N14-C16-C17 120°; N14-C16-C17-C18 61°", "delta_e_kj_per_mol": 6.96}
{"conformer": "4", "shape": "C1-C2-C4-Br5 -57°; C7-C8-C9-C10 -46°; C8-C13-N14-C15 52°; C13-N14-C16-C17 -131°; N14-C16-C17-C18 71°", "delta_e_kj_per_mol": 7.10}
{"conformer": "5", "shape": "C1-C2-C4-Br5 69°; C7-C8-C9-C10 61°; C8-C13-N14-C15 69°; C13-N14-C16-C17 -129°; N14-C16-C17-C18 64°", "delta_e_kj_per_mol": 10.89}

## CC(C)[C@]1(Br)OC[C@@H](C(C)(C)F)[C@@H]1N(C)CCc1ccsc1

{"conformer": "1", "shape": "C1-C2-C4-Br5 67°; C7-C8-C9-C10 69°; C8-C13-N14-C15 -48°; C13-N14-C16-C17 53°; N14-C16-C17-C18 53°", "delta_e_kj_per_mol": 0.00}
{"conformer": "2", "shape": "C1-C2-C4-Br5 67°; C7-C8-C9-C10 -60°; C8-C13-N14-C15 -43°; C13-N14-C16-C17 165°; N14-C16-C17-C18 -171°", "delta_e_kj_per_mol": 6.12}
{"conformer": "3", "shape": "C1-C2-C4-Br5 68°; C7-C8-C9-C10 64°; C8-C13-N14-C15 -44°; C13-N14-C16-C17 63°; N14-C16-C17-C18 172°", "delta_e_kj_per_mol": 9.87}
{"conformer": "4", "shape": "C1-C2-C4-Br5 69°; C7-C8-C9-C10 180°; C8-C13-N14-C15 -45°; C13-N14-C16-C17 69°; N14-C16-C17-C18 64°", "delta_e_kj_per_mol": 14.18}
{"conformer": "5", "shape": "C1-C2-C4-Br5 179°; C7-C8-C9-C10 -64°; C8-C13-N14-C15 -19°; C13-N14-C16-C17 66°; N14-C16-C17-C18 59°", "delta_e_kj_per_mol": 19.96}

## CCc1ccc2cncc(C)c2n1

{"conformer": "1", "shape": "C1-C2-C3-C4 -87°", "delta_e_kj_per_mol": 0.00}
{"conformer": "2", "shape": "C1-C2-C3-C4 -180°", "delta_e_kj_per_mol": 0.41}

## FC(F)(F)/C=C/[C@H]1C[C@H]1c1ccco1

{"conformer": "1", "shape": "F1-C2-C5-C6 -2°; C5-C6-C7-C8 147°; C8-C9-C10-C11 -170°", "delta_e_kj_per_mol": 0.00}
{"conformer": "2", "shape": "F1-C2-C5-C6 -122°; C5-C6-C7-C8 3°; C8-C9-C10-C11 -24°", "delta_e_kj_per_mol": 4.10}
{"conformer": "3", "shape": "F1-C2-C5-C6 -120°; C5-C6-C7-C8 -106°; C8-C9-C10-C11 -15°", "delta_e_kj_per_mol": 7.96}